Calculated electron affinities of radicals (gas phase, 298.15 K, from a machine-learned potential, ±0.5 kcal/mol)

radical,anion,electron affinity (kcal/mol)
[CH2]C(=O)c1nc(C(N)=O)cs1,[CH2-]C(=O)c1nc(C(N)=O)cs1,60.5
[CH2]C(=O)c1nc(C=O)cs1,[CH2-]C(=O)c1nc(C=O)cs1,61.0
CC(=O)c1nc(C([NH])=O)cs1,CC(=O)c1nc(C([NH-])=O)cs1,76.3